Calculated positions (nm), displacements from the relaxed shape (nm), forces (kJ/mol/nm, ±9) and work on the way back, half of force times distance (kJ/mol), a distorted molecule. Atoms in the order of the SMILES, hydrogens last

# CCC(O)(O)COc1ccccc1

{"atoms": ["C", "C", "C", "O", "O", "C", "O", "C", "C", "C", "C", "C", "C", "H", "H", "H", "H", "H", "H", "H", "H", "H", "H", "H", "H", "H", "H"],
 "positions": [[-0.3493, -0.2448, 0.079], [-0.2437, -0.1406, 0.1131], [-0.1486, -0.1124, -0.0023], [-0.217, -0.0671, -0.117], [-0.0794, -0.2312, -0.0298], [-0.0515, -0.0013, 0.0343], [0.0495, -0.0005, -0.0647], [0.1508, 0.0896, -0.0508], [0.2472, 0.0881, -0.1517], [0.3542, 0.1758, -0.1461], [0.3665, 0.2656, -0.0402], [0.2693, 0.2597, 0.0511], [0.1616, 0.1791, 0.0551], [-0.413, -0.2638, 0.1651], [-0.4137, -0.2108, -0.0019], [-0.3027, -0.3386, 0.0497], [-0.2911, -0.0464, 0.141], [-0.1842, -0.1745, 0.198], [-0.2661, -0.1421, -0.1516], [-0.0065, -0.2072, -0.088], [-0.0083, -0.0221, 0.1324], [-0.1045, 0.0942, 0.0362], [0.2358, 0.0182, -0.2332], [0.4283, 0.1741, -0.2247], [0.45, 0.3341, -0.0361], [0.2782, 0.3361, 0.1419], [0.0875, 0.1821, 0.1334]],
 "displacements": [[0.0, 0.0, 0.0], [0.0, 0.0, 0.0], [0.0, 0.0, 0.0], [0.0, 0.0, 0.0], [0.0, 0.0, 0.0], [0.0, 0.0, 0.0], [0.0, 0.0, 0.0], [0.0, 0.0, 0.0], [0.0, 0.0, 0.0], [0.0, 0.0, 0.0], [0.0, 0.0, 0.0], [-0.0009, -0.007, -0.0083], [0.0, 0.0, 0.0], [0.0, 0.0, 0.0], [0.0, 0.0, 0.0], [0.0, 0.0, 0.0], [0.0, 0.0, 0.0], [0.0, 0.0, 0.0], [0.0, 0.0, 0.0], [0.0, 0.0, 0.0], [0.0, 0.0, 0.0], [0.0, 0.0, 0.0], [0.0, 0.0, 0.0], [0.0, 0.0, 0.0], [0.0, 0.0, 0.0], [0.0, 0.0, 0.0], [0.0, 0.0, 0.0]],
 "forces": [[38.0, 19.0, -2.0], [-1.0, 7.0, -2.0], [-2.0, -9.0, -3.0], [10.0, 28.0, 6.0], [18.0, 1.0, -1.0], [-3.0, -12.0, -18.0], [20.0, -12.0, -46.0], [-343.0, -338.0, -84.0], [54.0, 29.0, -18.0], [227.0, -102.0, -359.0], [1156.0, -631.0, -2021.0], [366.0, 4135.0, 5022.0], [-1325.0, -1622.0, -779.0], [-11.0, -8.0, 22.0], [-16.0, 2.0, -10.0], [-4.0, -7.0, -6.0], [-7.0, -7.0, -4.0], [2.0, -2.0, 5.0], [-5.0, -13.0, -7.0], [-16.0, -2.0, 5.0], [1.0, -3.0, 8.0], [3.0, 6.0, 3.0], [-3.0, -10.0, -5.0], [-2.0, -42.0, -50.0], [-129.0, 13.0, 158.0], [-180.0, -1557.0, -1847.0], [152.0, 139.0, 32.0]],
 "work": [[0.0], [0.0], [0.0], [0.0], [0.0], [0.0], [0.0], [0.0], [0.0], [0.0], [0.0], [35.5], [0.0], [0.0], [0.0], [0.0], [0.0], [0.0], [0.0], [0.0], [0.0], [0.0], [0.0], [0.0], [0.0], [0.0], [0.0]]}

Sum of the work: 35.5 kJ/mol. Energy above the relaxed shape: 37.0 kJ/mol